Computed electron affinities of radicals (isolated molecules, 298.15 K, from a machine-learned potential, ±0.6 kcal/mol)

radical	anion	electron affinity (kcal/mol)
CC(C)C1=C[N]c2cc(N(C)C)ccc21	CC(C)c1c[n-]c2cc(N(C)C)ccc12	49.3